Torsional energies (computed, isolated molecules, the rest relaxed at each angle, atoms numbered as in the SMILES, hydrogens last, ±0.4 kJ/mol)

**S[C@@H]1CC=CCC1**

H8-S1-C2-C3 angle (degrees): relative energy (kJ/mol)
0: 7.7
60: 0.3
120: 9.7
180: 3.6
240: 7.7
300: 5.0

**Clc1ccc(-c2ccno2)cc1**

C4-C5-C6-C7 angle (degrees): relative energy (kJ/mol)
0: 0.0
60: 9.5
120: 9.4
180: 0.0
240: 9.4
300: 9.5

**NC(=O)/C=C/Br**

N1-C2-C4-C5 angle (degrees): relative energy (kJ/mol)
0: 9.4
60: 12.2
120: 15.3
180: 0.0
240: 15.3
300: 12.2

**Fc1ccc(C2=NNCC2)cc1**

C4-C5-C6-N7 angle (degrees): relative energy (kJ/mol)
0: 0.0
60: 14.6
120: 14.7
180: 0.0
240: 14.7
300: 14.6

**NC(=O)C=O**

N1-C2-C4-O5 angle (degrees): relative energy (kJ/mol)
0: 0.0
60: 17.8
120: 34.8
180: 27.7
240: 34.8
300: 17.8

**FC(F)(F)CP**

F1-C2-C5-P6 angle (degrees): relative energy (kJ/mol)
0: 15.5
60: 0.0
120: 15.5
180: 0.0
240: 15.5
300: 0.0